# Electron affinities of radicals (calculated, gas phase, 298.15 K, from a machine-learned potential, ±0.5 kcal/mol)

radical	anion	electron affinity (kcal/mol)
[C]#CCNS(=O)(=O)Cc1ccccc1	[C-]#CCNS(=O)(=O)Cc1ccccc1	88.3
C#CC[N]S(=O)(=O)Cc1ccccc1	C#CC[N-]S(=O)(=O)Cc1ccccc1	75.6
C#CCNS(=O)(=O)[CH]c1ccccc1	C#CCNS(=O)(=O)[CH-]c1ccccc1	55.1
[C]#CCNS(C)(=O)=O	[C-]#CCNS(C)(=O)=O	84.9
C#CC[N]S(C)(=O)=O	C#CC[N-]S(C)(=O)=O	72.4
C#CCNS([CH2])(=O)=O	C#CCNS([CH2-])(=O)=O	53.5
[C]#CCS(=O)(=O)NC	[C-]#CCS(=O)(=O)NC	87.2
C#C[CH]S(=O)(=O)NC	C#C[CH-]S(=O)(=O)NC	55.1
C#CCS(=O)(=O)[N]C	C#CCS(=O)(=O)[N-]C	70.6
[C]#CCS(=O)(=O)NCBr	[C-]#CCS(=O)(=O)NCBr	89.0
C#C[CH]S(=O)(=O)NCBr	C#C[CH-]S(=O)(=O)NCBr	59.4
[C]#CCS(=O)(=O)NCC	[C-]#CCS(=O)(=O)NCC	87.6
C#C[CH]S(=O)(=O)NCC	C#C[CH-]S(=O)(=O)NCC	54.9
C#CCS(=O)(=O)[N]CC	C#CCS(=O)(=O)[N-]CC	71.4
[C]#CCS(=O)(=O)NCC(C)(C)C	[C-]#CCS(=O)(=O)NCC(C)(C)C	88.0
C#C[CH]S(=O)(=O)NCC(C)(C)C	C#C[CH-]S(=O)(=O)NCC(C)(C)C	55.3
C#CCS(=O)(=O)[N]CC(C)(C)C	C#CCS(=O)(=O)[N-]CC(C)(C)C	72.8
[C]#CCS(=O)(=O)NCC(C)=O	[C-]#CCS(=O)(=O)NCC(C)=O	90.7
C#C[CH]S(=O)(=O)NCC(C)=O	C#C[CH-]S(=O)(=O)NCC(C)=O	58.9
C#CCS(=O)(=O)[N]CC(C)=O	C#CCS(=O)(=O)[N-]CC(C)=O	84.2
C#CCS(=O)(=O)N[CH]C(C)=O	C#CCS(=O)(=O)N[CH-]C(C)=O	54.8
C#CCS(=O)(=O)NCC([CH2])=O	C#CCS(=O)(=O)NCC([CH2-])=O	64.2
[C]#CCS(=O)(=O)NCC(F)(F)F	[C-]#CCS(=O)(=O)NCC(F)(F)F	92.1
C#C[CH]S(=O)(=O)NCC(F)(F)F	C#C[CH-]S(=O)(=O)NCC(F)(F)F	60.9
C#CCS(=O)(=O)[N]CC(F)(F)F	C#CCS(=O)(=O)[N-]CC(F)(F)F	84.1